Calculated geometry and vibrations (isolated molecules, Å, at the energy minimum):

CN(C)[C@H]1CC[C@H]2CCCNC[C@@H]21, C11H22N2

35
CN(C)[C@H]1CC[C@H]2CCCNC[C@@H]21
N 1.7943 1.4210 -1.5252
H 0.5186 0.3060 0.8686
H 2.2506 -0.4076 -0.5159
H 0.2530 -4.4591 0.2739
H -1.6274 -0.8019 1.6579
H 2.1345 2.0305 0.4925
C 1.8699 2.4488 -0.4890
H 0.7341 4.1231 0.2265
C -0.8860 1.1170 -0.5059
H 1.2251 -0.5282 -1.9392
C -0.6327 2.4755 0.1406
N 0.2612 -2.3751 0.2949
H -0.7369 -3.6958 -0.9745
H 2.6748 1.3666 -2.0153
C -0.5359 -1.2417 -0.1545
H -0.8005 -1.4609 -1.1965
C 1.4331 0.0851 -1.0591
H -0.5135 2.3151 1.2184
H -2.9035 0.3428 -0.8348
H 1.2718 -1.3755 1.8364
H -2.6155 -1.6408 0.4646
H -2.7025 1.1072 0.7281
H 0.3472 3.5995 -1.4076
C 0.5699 3.2424 -0.4001
C 0.2063 0.0933 -0.1599
C 0.7080 -2.2912 1.6724
H 1.3710 -3.1316 1.8749
H 2.6704 3.1388 -0.7584
H -1.5225 3.0993 0.0214
C -1.8319 -0.8947 0.5892
C -2.2079 0.4699 -0.0053
H -0.1139 -2.3297 2.4020
H -0.9213 1.2424 -1.5908
C -0.4260 -3.6323 0.0676
H -1.3161 -3.7583 0.7020

Harmonic vibrations (cm^-1): 44, 57, 106, 125, 159, 205, 241, 246, 260, 274, 301, 351, 372, 387, 413, 454, 501, 517, 554, 571, 628, 753, 765, 831, 842, 877, 893, 923, 933, 963, 983, 1020, 1038, 1057, 1070, 1072, 1079, 1083, 1118, 1132, 1144, 1155, 1165, 1186, 1195, 1224, 1230, 1249, 1262, 1272, 1292, 1311, 1316, 1324, 1328, 1339, 1346, 1357, 1372, 1390, 1398, 1403, 1417, 1426, 1444, 1473, 1478, 1489, 1490, 1493, 1494, 1504, 1509, 1510, 1512, 1513, 1524, 2949, 2955, 2961, 2966, 2992, 2998, 3010, 3025, 3039, 3043, 3048, 3050, 3056, 3068, 3070, 3077, 3077, 3088, 3105, 3115, 3125, 3553
Zero-point energy: 856 kJ/mol
Entropy at 298.15 K (vibrations below 60 cm^-1 counted as 60): 467.2 J/(mol K)
Rotational constants (GHz): 1.352, 0.547, 0.449

CN(C)[C@H]1CC[C@@H]2CCCNC[C@@H]21, C11H22N2

35
CN(C)[C@H]1CC[C@@H]2CCCNC[C@@H]21
C -0.0153 -0.0867 0.2760
C 1.4775 1.9621 2.0920
H 1.9048 2.8525 2.5576
H -1.7811 -2.4496 -2.6376
C -0.6603 -2.9269 -0.2477
H 0.2367 3.3494 1.0073
N 2.1843 -0.3178 1.3944
H 2.9932 -0.9211 1.3440
C -1.7684 0.5235 -1.3337
H -1.2421 -3.8167 -0.0123
H -3.1354 -1.5232 -1.9576
C -0.9772 1.7674 -0.9643
H 1.5966 -1.3745 -0.2793
H -2.0525 0.4878 -2.3843
C 0.7059 2.3771 0.8398
H -2.6775 0.4654 -0.7299
H -0.1648 1.9206 -1.6821
C -2.3816 -2.2722 -1.7300
H -1.1995 1.4788 1.1340
C 2.6264 1.0072 1.8056
H 0.8023 1.5098 2.8226
H 0.0337 -3.1778 -1.0673
H 3.2247 0.8818 2.7089
H -2.8906 -3.1995 -1.4724
H 3.2729 1.4759 1.0460
H 1.4167 2.5260 0.0207
H -1.5768 2.6777 -0.9474
C 1.4776 -0.3661 0.1177
H 1.9145 0.3157 -0.6289
N -1.5641 -1.8476 -0.6060
H -0.0761 -2.6629 0.6306
C -0.8370 -0.6219 -0.9256
H -0.1412 -0.8161 -1.7664
H -0.3368 -0.6122 1.1751
C -0.3896 1.4142 0.4005

Harmonic vibrations (cm^-1): 56, 96, 115, 180, 196, 245, 261, 266, 290, 309, 341, 358, 361, 389, 422, 458, 504, 515, 552, 570, 602, 750, 782, 851, 873, 882, 898, 928, 942, 968, 998, 1015, 1029, 1056, 1061, 1069, 1081, 1098, 1110, 1120, 1140, 1156, 1178, 1192, 1204, 1218, 1242, 1251, 1259, 1261, 1274, 1310, 1314, 1316, 1330, 1349, 1356, 1360, 1377, 1381, 1386, 1393, 1406, 1431, 1441, 1471, 1484, 1487, 1492, 1497, 1498, 1501, 1506, 1508, 1512, 1514, 1523, 2863, 2922, 2928, 2931, 2941, 3010, 3013, 3023, 3029, 3038, 3059, 3071, 3074, 3078, 3079, 3082, 3085, 3090, 3103, 3132, 3137, 3539
Zero-point energy: 857 kJ/mol
Entropy at 298.15 K (vibrations below 60 cm^-1 counted as 60): 453.0 J/(mol K)
Rotational constants (GHz): 1.373, 0.552, 0.424